Computed vibrations (gas phase, harmonic):

O=C(O)[C@H]1C=CCCC1, C7H10O2

Frequencies (harmonic, cm-1): 50, 98, 180, 238, 310, 399, 428, 449, 549, 579, 629, 686, 735, 744, 837, 856, 906, 940, 947, 996, 1025, 1071, 1091, 1114, 1155, 1170, 1195, 1266, 1280, 1306, 1340, 1366, 1379, 1390, 1402, 1426, 1480, 1490, 1506, 1702, 1813, 3016, 3032, 3045, 3050, 3069, 3099, 3108, 3160, 3189, 3771
Zero-point energy: 4.405 eV
Entropy at 298.15 K (vibrations below 60 cm^-1 counted as 60): 372.5 J/(mol K)
Rotational constants (GHz): 2.927, 1.314, 1.069

CC(=O)[C@]1(F)CCC[C@H]([C@H](O)c2cccnc2)C1, C14H18FNO2

Frequencies (harmonic, cm-1): 29, 31, 42, 56, 100, 117, 129, 176, 198, 216, 226, 262, 274, 298, 304, 348, 359, 384, 409, 426, 437, 500, 510, 545, 566, 597, 612, 623, 664, 729, 742, 819, 823, 857, 862, 891, 925, 941, 955, 970, 975, 1006, 1008, 1022, 1032, 1042, 1058, 1075, 1083, 1102, 1106, 1131, 1140, 1162, 1208, 1217, 1236, 1246, 1250, 1270, 1283, 1297, 1315, 1321, 1343, 1352, 1377, 1382, 1391, 1392, 1397, 1405, 1424, 1462, 1468, 1476, 1479, 1484, 1496, 1504, 1512, 1623, 1641, 1772, 2976, 3003, 3035, 3044, 3046, 3049, 3052, 3082, 3089, 3102, 3108, 3123, 3171, 3171, 3173, 3178, 3208, 3833
Zero-point energy: 8.206 eV
Entropy at 298.15 K (vibrations below 60 cm^-1 counted as 60): 548.6 J/(mol K)
Rotational constants (GHz): 1.036, 0.201, 0.194

CC(=O)[C@]1(F)CCC[C@H]([C@@H](O)c2cccnc2)C1, C14H18FNO2

Frequencies (harmonic, cm-1): 27, 30, 39, 56, 88, 122, 147, 176, 198, 213, 244, 259, 275, 294, 311, 331, 363, 367, 405, 429, 442, 501, 512, 547, 571, 599, 612, 628, 670, 729, 743, 817, 833, 846, 861, 894, 926, 938, 949, 971, 978, 1005, 1008, 1027, 1035, 1042, 1057, 1067, 1082, 1104, 1105, 1132, 1141, 1159, 1208, 1213, 1242, 1246, 1248, 1268, 1288, 1298, 1316, 1323, 1339, 1348, 1380, 1384, 1387, 1392, 1396, 1405, 1426, 1463, 1468, 1475, 1479, 1484, 1497, 1506, 1514, 1622, 1640, 1773, 2984, 3007, 3032, 3040, 3044, 3047, 3052, 3088, 3090, 3102, 3114, 3123, 3152, 3171, 3175, 3188, 3208, 3833
Zero-point energy: 8.207 eV
Entropy at 298.15 K (vibrations below 60 cm^-1 counted as 60): 548.4 J/(mol K)
Rotational constants (GHz): 0.615, 0.279, 0.226